Torsional profiles of Cc1ccc([C@@H]2CO2)cc1 (calculated, isolated molecules, the rest relaxed at each angle, atoms numbered as in the SMILES, hydrogens last, ±0.1 kcal/mol)

C4-C5-C6-C7 angle (degrees): relative energy (kcal/mol)
- -120: 0.1
- -60: 2.2
- 0: 1.8
- 60: 0.1
- 120: 2.1
- 180: 1.8